## Vibrations of C(=C/[C@@H]1CCCCS1)/[C@H]1[C@@H]2CCCCC[C@H]2C[C@@H]2SCCCC[C@H]12, C22H36S2, calculated (isolated molecules, harmonic)

Harmonic vibrations (cm^-1): 12, 21, 28, 54, 59, 89, 99, 105, 120, 139, 194, 214, 218, 227, 237, 246, 279, 289, 304, 314, 324, 336, 348, 361, 370, 385, 398, 409, 436, 461, 470, 482, 521, 524, 544, 566, 574, 601, 620, 684, 689, 728, 749, 767, 781, 790, 811, 823, 833, 839, 844, 865, 878, 890, 892, 899, 934, 943, 964, 971, 981, 993, 993, 1001, 1012, 1024, 1034, 1044, 1052, 1063, 1069, 1082, 1092, 1097, 1103, 1115, 1116, 1125, 1133, 1142, 1148, 1154, 1178, 1183, 1192, 1209, 1211, 1228, 1237, 1252, 1255, 1260, 1264, 1271, 1280, 1285, 1285, 1292, 1299, 1307, 1312, 1322, 1329, 1333, 1336, 1341, 1356, 1366, 1369, 1373, 1375, 1379, 1382, 1389, 1390, 1392, 1396, 1396, 1400, 1401, 1407, 1412, 1443, 1465, 1474, 1478, 1478, 1483, 1488, 1488, 1490, 1492, 1493, 1498, 1502, 1503, 1510, 1699, 2968, 2972, 2991, 3008, 3012, 3015, 3016, 3017, 3019, 3020, 3021, 3027, 3028, 3030, 3030, 3031, 3033, 3040, 3052, 3058, 3059, 3061, 3065, 3069, 3069, 3071, 3073, 3076, 3079, 3082, 3088, 3090, 3096, 3103, 3110, 3155
Zero-point energy: 342.4 kcal/mol
Entropy at 298.15 K (vibrations below 60 cm^-1 counted as 60): 659.6 J/(mol K)
Rotational constants (GHz): 0.245, 0.157, 0.108